Conformers (computed, gas phase, atoms numbered as in the SMILES, hydrogens last, from a machine-learned potential, ±0.1 kcal/mol)

**O=C1CC[C@@H](Cl)C[C@H]1S**

conformer,shape,ΔE (kcal/mol)
1,C7-C8-S9-H18 123°,0.00
2,C7-C8-S9-H18 -58°,0.97
3,C7-C8-S9-H18 -162°,1.29
4,C7-C8-S9-H18 49°,1.81
5,C7-C8-S9-H18 147°,3.27

**O=C1CC[C@@H](Cl)C[C@@H]1[N+](=O)[O-]**

conformer,shape,ΔE (kcal/mol)
1,C7-C8-N9-O10 149°,0.00
2,C7-C8-N9-O10 106°,1.89
3,C7-C8-N9-O10 -67°,4.70

**O=C1CC[C@@H](F)C[C@H]1C(F)(F)F**

conformer,shape,ΔE (kcal/mol)
1,C7-C8-C9-F10 62°,0.00
2,C7-C8-C9-F10 72°,1.32
3,C7-C8-C9-F10 -174°,2.79

**O=C1CC[C@@H](F)C[C@@H]1C1CC1**

conformer,shape,ΔE (kcal/mol)
1,C7-C8-C9-C10 149°,0.00
2,C7-C8-C9-C10 47°,1.78
3,C7-C8-C9-C10 79°,3.90
4,C7-C8-C9-C10 87°,4.53
5,C7-C8-C9-C10 -25°,4.81

**O=C1CC[C@@H](F)C[C@H]1C1CC1**

conformer,shape,ΔE (kcal/mol)
1,C7-C8-C9-C10 -159°,0.00
2,C7-C8-C9-C10 -79°,0.03
3,C7-C8-C9-C10 27°,1.43
4,C7-C8-C9-C10 -150°,3.01

**O=C1CC[C@@H](F)C[C@@H]1Cl**

conformer,shape,ΔE (kcal/mol)
1,differs in other angles,0.00
2,differs in other angles,0.03
3,differs in other angles,2.98
4,differs in other angles,4.24